Reaction enthalpies from bond strengths, calculated (gas phase, 298.15 K, bond dissociation enthalpies in kJ/mol, from a machine-learned potential, ±2 kJ/mol)

C=COC(C=C)C(=C)C + water (O) → C=COO + C=CCC(=C)C
Broken: O-C in C=COC(C=C)C(=C)C 178.6, O-H in water (O) 496.4
Formed: O-O in C=COO 91.3, C-H in C=CCC(=C)C 321.5
ΔH = 675.0 - 412.8 = 262.2 kJ/mol